## Interaction energies of [SiH4] and neopentane (CC(C)(C)C), Si···C (calculated, isolated molecules, molecules kept rigid in the shapes that they have in contact, zero with the same shapes far apart, ±0.1 kcal/mol)

distance (Å)	energy (kcal/mol)
3.51	-0.6
3.71	-1.1
3.91	-1.2
4.11	-1.2
4.31	-1.0
4.61	-0.8
4.91	-0.6
5.41	-0.3
5.91	-0.2
6.91	-0.1
7.91	0.0
9.91	0.0